## Proton affinities (computed, gas phase, 298.15 K, ±0.6 kcal/mol)

### CC(=O)Oc1ccncc1S

ion formed	atom	proton affinity (kcal/mol)
CC(=O)Oc1cc[nH+]cc1S	N	224.4
CC(=[OH+])Oc1ccncc1S	O	193.1
CC(=O)Oc1ccncc1[SH2+]	S	187.6

### COc1c[nH]c2cc([N+](=O)[O-])ccc12

ion formed	atom	proton affinity (kcal/mol)
C[OH+]c1c[nH]c2cc([N+](=O)[O-])ccc12	O	182.8

### Cc1cccc(NCO)c1

ion formed	atom	proton affinity (kcal/mol)
Cc1cccc([NH2+]CO)c1	N	216.9

### O=CC1CC1Oc1cccc2ncncc12

ion formed	atom	proton affinity (kcal/mol)
O=CC1CC1Oc1cccc2nc[nH+]cc12	N	225.4
O=CC1CC1Oc1cccc2[nH+]cncc12	N	223.6

### CC(=O)NCCC1CCC(C(=O)Nc2ccccc2C(=O)O)S1

ion formed	atom	proton affinity (kcal/mol)
CC(=[OH+])NCCC1CCC(C(=O)Nc2ccccc2C(=O)O)S1	O	226.9
CC(=O)NCCC1CCC(C(=[OH+])Nc2ccccc2C(=O)O)S1	O	220.9
CC(=O)NCCC1CCC(C(=O)Nc2ccccc2C(=O)O)[SH+]1	S	206.0

### CN(C)C1(C)Cc2cccc(CCCc3nnc(NN)[nH]3)c2C1

ion formed	atom	proton affinity (kcal/mol)
C[NH+](C)C1(C)Cc2cccc(CCCc3nnc(NN)[nH]3)c2C1	N	252.8
CN(C)C1(C)Cc2cccc(CCCc3[nH]c(NN)n[nH+]3)c2C1	N	239.9
CN(C)C1(C)Cc2cccc(CCCc3n[nH+]c(NN)[nH]3)c2C1	N	239.1